Bonds broken and formed, calculated (gas phase, 298.15 K, bond dissociation enthalpies in kJ/mol, ±2 kJ/mol)

C[Si](C)(C)CC(=O)OC(=O)CC=O + S → C[Si](C)(C)CS + O=CCC(=O)OC=O; broken C-C in C[Si](C)(C)CC(=O)OC(=O)CC=O 396.3, S-H in S 380.5; formed C-S in C[Si](C)(C)CS 305.1, C-H in O=CCC(=O)OC=O 411.2; ΔH 776.8 - 716.3 = 60.5 kJ/mol